Isomers of C8H15N2O3PS2, computed (isolated molecules, 298.15 K, ±0.3 kcal/mol)

isomer: relative enthalpy (kcal/mol)
- CO[C@]1(S(N)(=O)=O)[C@@H](P(C)C)SC[C@@H]1C#N: 0.0
- CO[C@@]1(S(N)(=O)=O)[C@@H](P(C)C)SC[C@@H]1C#N: 2.3
- CO[C@@]1(S(N)(=O)=O)[C@@H](C#N)CS[C@H]1P(C)C: 2.6
- CO[C@@]1(S(N)(=O)=O)[C@H](C#N)CS[C@@H]1P(C)C: 4.3